Bond strengths, computed (isolated molecules, 298.15 K, machine-learned potential, ±0.02 eV):

FC(F)(F)c1ccc(C2C=CC([SiH3])C=C2)cc1

bond,radicals formed,bond dissociation enthalpy (eV)
C-F,[F] + F[C](F)c1ccc(C2C=CC([SiH3])C=C2)cc1,5.178
C-H,FC(F)(F)c1[c]cc(C2C=CC([SiH3])C=C2)cc1 + [H],4.934
C-H,FC(F)(F)c1c[c]c(C2C=CC([SiH3])C=C2)cc1 + [H],4.906
C-C,F[C](F)F + [SiH3]C1C=CC(c2cc[c]cc2)C=C1,4.814
C-H,FC(F)(F)c1ccc(C2[C]=CC([SiH3])C=C2)cc1 + [H],4.795
C-H,FC(F)(F)c1ccc(C2C=[C]C([SiH3])C=C2)cc1 + [H],4.754
Si-H,FC(F)(F)c1ccc(C2C=CC([SiH2])C=C2)cc1 + [H],3.997
C-C,FC(F)(F)c1cc[c]cc1 + [SiH3]C1C=C[CH]C=C1,3.378
C-H,FC(F)(F)c1ccc(C2C=C[C]([SiH3])C=C2)cc1 + [H],3.286
C-H,FC(F)(F)c1ccc([C]2C=CC([SiH3])C=C2)cc1 + [H],3.000
C-Si,FC(F)(F)c1ccc(C2C=C[CH]C=C2)cc1 + [SiH3],2.688

C=CCC=COCC(=C)c1ccc(C#N)cc1

bond,radicals formed,bond dissociation enthalpy (eV)
C-C,C=CCC=COCC(=C)c1cc[c]cc1 + [C]#N,5.818
C-C,C=[C]COC=CCC=C + N#Cc1cc[c]cc1,5.014
C-H,C=CCC=COCC(=C)c1c[c]c(C#N)cc1 + [H],4.966
C-H,C=CCC=COCC(=C)c1[c]cc(C#N)cc1 + [H],4.901
C-H,[CH]=C(COC=CCC=C)c1ccc(C#N)cc1 + [H],4.851
C-H,[CH]=CCC=COCC(=C)c1ccc(C#N)cc1 + [H],4.842
C-H,C=CC[C]=COCC(=C)c1ccc(C#N)cc1 + [H],4.805
C-H,C=CCC=[C]OCC(=C)c1ccc(C#N)cc1 + [H],4.710
C-H,C=[C]CC=COCC(=C)c1ccc(C#N)cc1 + [H],4.704
C-O,[CH]=CCC=C + C=C(C[O])c1ccc(C#N)cc1,4.426
C-C,[CH2]OC=CCC=C + C=[C]c1ccc(C#N)cc1,3.936
C-C,[CH2]C=C + [CH]=COCC(=C)c1ccc(C#N)cc1,3.872
C-C,[CH]=C + [CH2]C=COCC(=C)c1ccc(C#N)cc1,3.715
C-H,C=CCC=CO[CH]C(=C)c1ccc(C#N)cc1 + [H],3.628
C-H,C=C[CH]C=COCC(=C)c1ccc(C#N)cc1 + [H],3.402
C-O,C=CCC=C[O] + [CH2]C(=C)c1ccc(C#N)cc1,2.126

NC#CCCC(=O)O

bond,radicals formed,bond dissociation enthalpy (eV)
C-N,[NH2] + [C]#CCCC(=O)O,5.186
O-H,NC#CCCC([O])=O + [H],4.770
C-O,NC#CCC[C]=O + [OH],4.737
C-C,[C]#CN + [CH2]CC(=O)O,4.711
C-H,NC#CC[CH]C(=O)O + [H],4.118
C-C,[CH2]CC#CN + O=[C]O,4.071
C-H,NC#C[CH]CC(=O)O + [H],3.825
N-H,[NH]C#CCCC(=O)O + [H],3.707
C-C,[CH2]C#CN + [CH2]C(=O)O,3.178

Clc1ccc(-c2ccccc2)o1

bond,radicals formed,bond dissociation enthalpy (eV)
C-C,Clc1cc[c]o1 + [c]1ccccc1,5.567
C-H,Clc1[c]cc(-c2ccccc2)o1 + [H],5.257
C-H,Clc1c[c]c(-c2ccccc2)o1 + [H],5.189
C-H,Clc1ccc(-c2[c]cccc2)o1 + [H],4.938
C-H,Clc1ccc(-c2cc[c]cc2)o1 + [H],4.906
C-H,Clc1ccc(-c2c[c]ccc2)o1 + [H],4.891
C-Cl,[Cl] + [c]1ccc(-c2ccccc2)o1,4.394

C=CC(C)CC#N

bond,radicals formed,bond dissociation enthalpy (eV)
C-C,[CH2]C(C)C=C + [C]#N,5.279
C-H,[CH]=CC(C)CC#N + [H],4.817
C-H,C=[C]C(C)CC#N + [H],4.699
C-H,[CH2]C(C=C)CC#N + [H],4.440
C-C,[CH]=C + C[CH]CC#N,4.347
C-H,C=CC(C)[CH]C#N + [H],4.053
C-H,C=C[C](C)CC#N + [H],3.667
C-C,C=C[CH]CC#N + [CH3],3.315
C-C,C=C[CH]C + [CH2]C#N,2.943

CNC(=O)CCc1ccccc1

bond,radicals formed,bond dissociation enthalpy (eV)
C-H,CNC(=O)CCc1cc[c]cc1 + [H],4.894
C-H,CNC(=O)CCc1c[c]ccc1 + [H],4.877
C-H,CNC(=O)CCc1[c]cccc1 + [H],4.872
N-H,C[N]C(=O)CCc1ccccc1 + [H],4.647
C-C,[CH2]CC(=O)NC + [c]1ccccc1,4.508
C-N,C[NH] + O=[C]CCc1ccccc1,4.223
C-N,[CH3] + [NH]C(=O)CCc1ccccc1,4.141
C-H,CNC(=O)[CH]Cc1ccccc1 + [H],4.120
C-H,[CH2]NC(=O)CCc1ccccc1 + [H],4.072
C-C,CN[C]=O + [CH2]Cc1ccccc1,3.879
C-H,CNC(=O)C[CH]c1ccccc1 + [H],3.830
C-C,[CH2]C(=O)NC + [CH2]c1ccccc1,3.273